Isomers, computed (gas phase, 298.15 K)

C17H26N4OSSi (±0.3 kcal/mol)

isomer: relative enthalpy (kcal/mol)
C[C@H](c1nscc1/N=C/c1c[nH]cn1)[C@H]1CCOC[C@H]1[Si](C)(C)C: 0.0
C[C@H](c1nscc1/N=C/c1c[nH]cn1)[C@@H]1CCOC[C@@H]1[Si](C)(C)C: 0.9
C[C@H](c1nscc1/N=C/c1c[nH]cn1)[C@H]1CCOC[C@@H]1[Si](C)(C)C: 1.8
C[C@H](c1nscc1/N=C/c1c[nH]cn1)[C@@H]1CCOC[C@H]1[Si](C)(C)C: 3.1

C12H10F3N3O3 (±0.9 kcal/mol)

Cc1cc(C(F)(F)F)ccc1[C@H](O)OC(=O)n1cncn1: 0.0
OCc1nc(/C(=N\c2ccccc2O)OC(F)(F)F)c[nH]1: 9.3
O=C(c1cncc(CCO)c1)n1cncc1OC(F)(F)F: 20.3
NN[C@H](c1coc(C(=O)O)c1)c1cc(C(F)(F)F)ccn1: 30.2
Cc1c(OCc2ccnnc2)ncc(OC(F)(F)F)c1O: 34.7

C14H17N (±0.7 kcal/mol)

CC#C/C=C/N(C)Cc1ccc(C)cc1: 0.0
CC#C/C=C/N(C)CCc1ccccc1: 1.6
C#CC/C=C/N(C)Cc1ccc(C)cc1: 7.7

C11H12O3 (±0.6 kcal/mol)

O=C(O)CC1=CCC[C@H]1c1ccco1: 0.0
CC(=O)O[C@H]1CCC=C1c1ccco1: 3.6
CC(=O)OC1=CCC[C@H]1c1ccco1: 10.0
COC(=O)C1=CCC[C@H]1c1ccco1: 11.1
O=C(O)C[C@H]1C[C@@H]1/C=C/c1ccco1: 20.8
O=C(O)C/C(=C\c1ccco1)C1CC1: 22.0
O=C(O)C/C=C(\c1ccco1)C1CC1: 22.5
O=C(O)C/C=C/[C@H]1C[C@@H]1c1ccco1: 24.3
CC(=O)O/C=C(\c1ccco1)C1CC1: 30.5
COC(=O)/C=C/[C@H]1C[C@@H]1c1ccco1: 31.3
CC(=O)O/C=C\[C@H]1C[C@H]1c1ccco1: 31.7
COc1ccc([C@H]2C=CCOO2)cc1: 79.2

C9H11O4P (±0.2 kcal/mol)

Cc1ccc(/C=C\OP(=O)(O)O)cc1: 0.0
Cc1ccc(/C=C/OP(=O)(O)O)cc1: 0.4

C3H4Br2O2 (±0.3 kcal/mol)

O=C(CBr)OCBr: 0.0
O=C(CBr)[C@H](O)Br: 3.6

C12H10F3NO (±0.3 kcal/mol)

FC(F)(F)O[C@@H]1C=C[C@H](c2ccncc2)C=C1: 0.0
FC(F)(F)O[C@@H]1C=C[C@@H](c2ccncc2)C=C1: 0.2

C7H10O2S (±0.2 kcal/mol)

O=C(/C=C\C1CC1)OCS: 0.0
O=C(/C=C/C1CC1)OCS: 0.3